Isomers, calculated (gas phase, 298.15 K):

C6H8OS (±0.008 eV)

{"isomer": "C=C(S)/C=C/C(C)=O", "enthalpy_above_the_lowest_of_these_ev": 0.000}
{"isomer": "C=C(S)/C=C\\C(C)=O", "enthalpy_above_the_lowest_of_these_ev": 0.259}

C16H21ClN2O3 (±0.014 eV)

{"isomer": "COc1cc(Cl)c(CN[C@H]2NCC[C@H]3C[C@H](O)[C@H]32)c(C=O)c1", "enthalpy_above_the_lowest_of_these_ev": 0.000}
{"isomer": "COc1cc(Cl)c(CN[C@H]2NCC[C@H]3C[C@@H](O)[C@@H]32)c(C=O)c1", "enthalpy_above_the_lowest_of_these_ev": 0.239}
{"isomer": "COc1cc(Cl)c(CN[C@H]2NCC[C@@H]3C[C@H](O)[C@H]32)c(C=O)c1", "enthalpy_above_the_lowest_of_these_ev": 0.273}
{"isomer": "COc1cc(Cl)c(CN[C@H]2NCC[C@H]3C[C@H](O)[C@@H]32)c(C=O)c1", "enthalpy_above_the_lowest_of_these_ev": 0.377}

C16H15N7 (±0.04 eV)

{"isomer": "Cc1nnc(Cc2cnccc2NCc2cccc(C#N)n2)[nH]1", "enthalpy_above_the_lowest_of_these_ev": 0.000}
{"isomer": "Cc1ncncc1/C=N/c1ncnc2cnc3c(c12)CNCC3", "enthalpy_above_the_lowest_of_these_ev": 0.037}
{"isomer": "CN(c1cccc(Cc2cnnc3[nH]ccc23)c1)c1nc[nH]n1", "enthalpy_above_the_lowest_of_these_ev": 0.734}
{"isomer": "Cc1cccc(N[C@H](/C=N/c2ccnnc2)c2ncncn2)c1", "enthalpy_above_the_lowest_of_these_ev": 1.402}
{"isomer": "C=C(/C=C/c1ccncn1)c1ccc2nc(N(C)C)nnc2n1", "enthalpy_above_the_lowest_of_these_ev": 1.669}
{"isomer": "C[C@H](c1cnn[nH]1)c1ncncc1/C=C\\c1cnnc2c1CC2", "enthalpy_above_the_lowest_of_these_ev": 3.062}

C18H31NO2S2 (±0.014 eV)

{"isomer": "O=C(N[C@H]1CCC[C@@H](C[C@H]2CCCCCCO2)S1)[C@H]1CCCS1", "enthalpy_above_the_lowest_of_these_ev": 0.000}
{"isomer": "O=C(N[C@H]1CCC[C@H](C[C@@H]2CCCCCCO2)S1)[C@@H]1CCCS1", "enthalpy_above_the_lowest_of_these_ev": 0.191}
{"isomer": "O=C(N[C@H]1CCC[C@H](C[C@H]2CCCCCCO2)S1)[C@H]1CCCS1", "enthalpy_above_the_lowest_of_these_ev": 0.194}

C15H22BrN3O4S (±0.015 eV)

{"isomer": "NCN(c1ccccc1)S(=O)(=O)[C@H]1CCC[C@@]2(Br)[C@H](NO)CO[C@H]12", "enthalpy_above_the_lowest_of_these_ev": 0.000}
{"isomer": "NCN(c1ccccc1)S(=O)(=O)[C@H]1CCC[C@]2(Br)[C@@H](NO)CO[C@H]12", "enthalpy_above_the_lowest_of_these_ev": 0.098}
{"isomer": "NCN(c1ccccc1)S(=O)(=O)[C@H]1CCC[C@]2(Br)[C@H](NO)CO[C@H]12", "enthalpy_above_the_lowest_of_these_ev": 0.186}
{"isomer": "NCN(c1ccccc1)S(=O)(=O)[C@H]1CCC[C@]2(Br)[C@H](NO)CO[C@@H]12", "enthalpy_above_the_lowest_of_these_ev": 0.488}

C12H15N (±0.01 eV)

{"isomer": "C/N=C(\\Cc1ccccc1)C1CC1", "enthalpy_above_the_lowest_of_these_ev": 0.000}
{"isomer": "C/N=C(/Cc1ccccc1)C1CC1", "enthalpy_above_the_lowest_of_these_ev": 0.032}

C11H11N5O4S (±0.04 eV)

{"isomer": "NS(=O)(=O)c1ccc(Nc2nc(CO)co2)c2[nH]cnc12", "enthalpy_above_the_lowest_of_these_ev": 0.000}
{"isomer": "O=S(=O)(Nc1cnccc1/C=N/O)c1cc(CO)ncn1", "enthalpy_above_the_lowest_of_these_ev": 2.259}
{"isomer": "O=C(Oc1ccc(Oc2csnn2)nn1)[C@H]1CCNCO1", "enthalpy_above_the_lowest_of_these_ev": 2.767}

C3H8N2O2S3 (±0.009 eV)

{"isomer": "C[S@@](=O)NC(=S)N[S@](C)=O", "enthalpy_above_the_lowest_of_these_ev": 0.000}
{"isomer": "C[S@](=O)NC(=S)N[S@](C)=O", "enthalpy_above_the_lowest_of_these_ev": 0.016}